## Calculated deprotonation enthalpies (isolated molecules, 298.15 K, ±2 kJ/mol)

### CC(C)C(N)C(=O)OCC(C)(C)C

ion formed,atom,deprotonation enthalpy (kJ/mol)
CC(C)[C-](N)C(=O)OCC(C)(C)C,C,1543.4
CC(C)C([NH-])C(=O)OCC(C)(C)C,N,1598.6

### CC(C)C(N)C(=O)OCC(F)(F)F

ion formed,atom,deprotonation enthalpy (kJ/mol)
CC(C)[C-](N)C(=O)OCC(F)(F)F,C,1512.7
CC(C)C([NH-])C(=O)OCC(F)(F)F,N,1582.2

### CC(C)C(N)C(=O)OCC(N)=O

ion formed,atom,deprotonation enthalpy (kJ/mol)
CC(C)C(N)C(=O)OCC([NH-])=O,N,1458.7
CC(C)[C-](N)C(=O)OCC(N)=O,C,1491.9
CC(C)C(N)C(=O)O[CH-]C(N)=O,C,1539.4

### CC(C)C(N)C(=O)OCC1CC1

ion formed,atom,deprotonation enthalpy (kJ/mol)
CC(C)[C-](N)C(=O)OCC1CC1,C,1551.4
CC(C)C([NH-])C(=O)OCC1CC1,N,1600.9